Bonds broken and formed, calculated (gas phase, 298.15 K, bond dissociation enthalpies in kJ/mol, machine-learned potential, ±2 kJ/mol):

N#CC(CCN)CCO + hydrogen peroxide (OO) -> NCO + N#CC(CO)CCO; broken C-C in N#CC(CCN)CCO 351.2, O-O in hydrogen peroxide (OO) 209.5; formed C-O in NCO 386.6, C-O in N#CC(CO)CCO 403.8; ΔH 560.7 - 790.4 = -229.7 kJ/mol

C#CCC(=O)N(C)CCl + water (O) -> hydroxymethylacetylene (C#CCO) + CN(C=O)CCl; broken C-C in C#CCC(=O)N(C)CCl 311.7, O-H in water (O) 496.4; formed C-O in hydroxymethylacetylene (C#CCO) 337.1, C-H in CN(C=O)CCl 396.9; ΔH 808.1 - 734.0 = 74.1 kJ/mol

COC(CN)OC + chlorine (ClCl) -> COC(CN)OCCl + hydrogen chloride (Cl); broken C-H in COC(CN)OC 401.6, Cl-Cl in chlorine (ClCl) 242.0; formed C-Cl in COC(CN)OCCl 346.0, H-Cl in hydrogen chloride (Cl) 431.1; ΔH 643.6 - 777.1 = -133.5 kJ/mol